Geometry, calculated (isolated molecules, Å, at the energy minimum):

COCCOC(=O)/C=C/F, C6H9FO3

Rotational constants (GHz): 2.837, 0.517, 0.483

19
COCCOC(=O)/C=C/F C6H9FO3
C -0.729 -1.269 0.614
O 1.602 -1.094 1.000
C -2.012 3.000 -1.017
C 0.647 -1.508 0.054
H 0.770 -0.964 -0.888
C -1.389 0.780 -0.324
H -1.478 -1.707 -0.042
F -2.247 4.294 -0.816
H 0.754 -2.580 -0.158
H 3.592 -0.891 1.276
C 2.913 -1.249 0.508
H -0.806 -1.688 1.613
H 3.133 -2.299 0.293
H -1.504 2.566 0.981
H -2.154 2.684 -2.039
O -1.517 0.260 -1.407
O -1.003 0.130 0.783
C -1.635 2.201 -0.025
H 3.062 -0.666 -0.406

COCCOC(=O)/C=C/c1ccc(C#N)cc1, C13H13NO3

Rotational constants (GHz): 1.398, 0.134, 0.130

30
COCCOC(=O)/C=C/c1ccc(C#N)cc1 C13H13NO3
H -3.529 -3.648 1.467
C 3.154 3.688 -1.654
H -2.450 -5.691 0.603
H 2.350 1.434 0.735
H -0.675 -5.731 0.696
H -1.091 1.526 -0.912
C 0.864 2.998 -1.881
C 3.298 2.841 -0.550
C -2.405 -1.995 2.196
C 1.931 3.767 -2.320
C -2.574 -3.153 1.250
H 1.824 4.425 -3.169
C -0.191 0.418 0.587
N 5.166 5.113 -2.454
C 0.993 2.142 -0.783
C -1.446 -0.311 0.868
O -1.259 -1.199 1.856
C 4.265 4.478 -2.097
C 2.226 2.079 -0.122
H -3.295 -1.370 2.188
H -0.086 3.058 -2.395
O -1.501 -4.045 1.434
H -1.478 -4.718 -0.524
H -2.608 -2.793 0.217
H 4.247 2.792 -0.037
H -2.203 -2.358 3.200
H 0.671 0.148 1.179
O -2.496 -0.143 0.295
C -0.166 1.348 -0.375
C -1.535 -5.099 0.500